# Calculated geometry (isolated molecules, Å, at the energy minimum)

38
C12H18ClN5OS
Cl -3.605 -1.760 -2.425
H -2.332 -2.408 -4.883
C -0.500 1.694 -0.634
H -1.026 0.223 2.939
C 0.700 2.399 0.007
C -0.264 -0.817 1.424
H 1.682 3.559 2.953
H 1.267 -2.924 0.895
C -1.029 -1.894 -3.184
H 1.625 -3.413 2.513
H -2.459 -0.079 -0.619
C -1.942 -1.274 -2.221
C 0.454 -0.627 0.094
N 1.749 3.358 1.964
N 1.131 -2.811 1.880
H 1.522 0.763 2.182
C 0.493 -1.734 2.404
C 0.591 2.581 1.519
H 0.564 1.570 3.393
N 0.301 -2.048 -2.882
N -0.589 0.449 2.057
H 0.630 -1.596 -0.373
H 1.437 -0.183 0.262
H 1.639 1.891 -0.226
C -0.298 0.203 -0.958
H -1.362 1.804 0.022
H 0.320 0.137 -1.856
C -1.641 -0.402 -1.253
H -0.752 2.186 -1.575
H -0.363 3.090 1.714
C -1.361 -2.393 -4.422
S 0.032 -3.006 -5.132
H 1.783 4.247 1.484
O 0.456 -1.530 3.604
C 0.578 1.294 2.336
H 0.790 3.399 -0.424
N 0.991 -2.612 -3.808
H -1.209 -1.337 1.229
SMILES: NC(=O)[C@@H]1C[C@@H](/C=C(/Cl)c2csnn2)CC[C@H](N)CN1

38
C12H18ClN5OS
N -2.982 -2.135 -1.226
C 0.522 -0.695 -1.764
N -2.352 0.373 0.171
C 2.308 0.822 -0.952
H -2.890 -0.393 0.561
H -0.445 -2.609 -1.980
H -2.501 2.389 3.209
C 1.057 0.092 -0.562
C 3.639 0.223 1.085
C 3.427 0.862 -0.223
H 1.834 0.715 2.303
C 2.796 0.239 2.171
H -1.724 0.942 -1.744
H 1.318 -0.636 0.212
H -0.316 1.782 -0.667
H -2.071 -1.141 -2.887
H -3.893 -2.003 -1.648
C -2.012 -1.195 -1.790
H -3.046 1.808 1.639
C -0.610 -1.677 -1.435
C 0.076 1.087 0.077
C -1.067 0.439 0.873
H 1.363 -1.252 -2.179
H -0.723 -0.550 1.193
H 0.651 1.694 0.775
H 0.207 0.001 -2.548
H 2.299 1.366 -1.890
N -2.369 1.839 2.382
H -3.380 0.423 -1.610
Cl 4.805 1.734 -0.823
C -2.364 0.198 -1.275
N 4.883 -1.005 2.468
O -0.271 1.223 2.987
H -2.707 -3.090 -1.419
C -1.200 1.208 2.191
S 3.522 -0.653 3.400
H -0.586 -1.944 -0.377
N 4.798 -0.480 1.302
SMILES: NC(=O)[C@@H]1C[C@H](/C=C(/Cl)c2csnn2)CC[C@@H](N)CN1

39
C16H17N5O
H -2.179 0.296 -1.640
C 1.508 -1.586 -3.345
H 1.185 -2.358 -5.327
N 0.192 0.655 5.097
H -2.013 -0.092 0.643
C -0.412 -0.883 3.410
N 0.374 1.850 5.617
H -0.425 -2.450 2.061
H 0.360 0.361 1.124
H 0.096 1.743 -2.965
H 0.911 -2.396 -0.039
H -1.034 1.580 2.095
C -0.393 2.847 3.702
H 2.767 -0.986 -1.207
H -0.615 3.781 3.206
H 2.009 -1.451 0.950
C -0.701 1.633 -1.067
C 0.032 -0.654 0.897
C 1.202 -1.373 0.220
H -2.112 -0.565 -3.674
H 2.541 -1.904 -3.304
H -0.577 -1.571 4.230
N -0.075 2.229 -2.106
C 1.743 -0.661 -1.023
C -0.297 -1.376 2.170
H 0.153 3.203 -2.027
C -1.070 -0.849 -3.564
C -0.404 -0.540 -2.378
C 0.749 -1.843 -4.481
C 0.939 -0.923 -2.263
C -0.274 0.514 3.839
H 1.787 0.415 -0.828
C -1.241 -0.573 0.044
H -1.591 -1.586 -0.173
N -0.529 -1.484 -4.605
C -1.148 0.186 -1.287
O -0.942 2.224 -0.027
N 0.103 2.954 4.937
C -0.616 1.630 3.089
SMILES: NC(=O)[C@@H]1C[C@@H](/C=C\c2ccnnn2)CCc2ccncc21

39
C16H17N5O
H 2.637 1.604 -0.016
C -0.216 0.138 0.790
C -3.546 0.802 -1.959
H 1.170 1.451 -2.131
H -4.807 -0.716 -1.077
H -0.423 -0.874 0.435
H -6.678 -0.144 -2.686
H 2.280 0.355 3.959
H 0.224 2.079 0.032
N -5.608 1.326 -3.624
C 2.539 0.718 -0.652
C -1.240 1.261 -1.221
H 4.378 -1.234 -1.140
C 3.966 -2.609 0.454
C -2.386 0.584 -1.091
C 2.060 -0.843 1.286
C 0.968 0.093 1.761
H 1.140 -0.276 5.083
H 4.721 -3.322 0.148
C -5.727 0.370 -2.700
H -1.096 0.457 1.349
H 3.303 0.802 -1.424
C 0.491 -0.280 3.162
C 2.805 -0.527 0.144
H 1.748 -2.346 2.794
C 1.156 0.725 -1.315
H 0.966 -0.252 -1.768
N -4.470 2.001 -3.708
N 3.252 -2.932 1.532
H -2.512 -0.167 -0.320
N -3.458 1.757 -2.904
C -0.008 1.089 -0.383
H 1.393 1.101 1.834
C 3.775 -1.436 -0.264
N 1.337 0.084 4.166
H -1.180 1.995 -2.018
C 2.323 -2.056 1.922
O -0.567 -0.836 3.374
C -4.708 0.058 -1.825
SMILES: NC(=O)[C@@H]1C[C@H](/C=C/c2ccnnn2)CCc2ccncc21

39
C14H16N6O3
H -0.993 -4.079 4.675
N 4.243 0.514 2.099
C -0.478 -2.801 2.919
N -1.134 -1.631 0.816
C -1.938 -0.700 0.488
C 1.642 1.966 0.796
H -3.531 1.256 -3.096
C -0.786 1.412 -0.109
H -1.437 1.977 0.563
N 1.375 0.125 -0.218
H 0.566 -2.543 2.952
C 0.475 0.981 0.603
N -0.394 0.970 -5.503
O 0.527 0.741 -4.480
C -0.115 0.683 -3.310
C -1.554 0.193 -0.654
C 2.546 0.776 0.386
C -1.218 -3.547 3.768
H 0.236 0.496 1.551
H -2.433 1.222 -5.499
O 2.494 -0.917 2.095
C -1.549 1.046 -4.908
H 4.745 1.250 1.642
H 4.647 0.067 2.901
H -2.854 -0.476 1.038
H 1.296 -0.857 0.035
C -1.459 0.867 -3.494
C 3.081 0.028 1.598
C -1.430 -2.404 1.940
O -2.495 -3.621 3.354
H 3.361 0.989 -0.308
H 1.652 2.751 0.043
H -0.539 2.062 -0.951
N -2.733 0.639 -1.364
N -2.627 -2.883 2.180
H 1.790 2.390 1.786
H -0.878 -0.388 -1.286
H 0.516 0.522 -2.447
C -2.620 0.924 -2.603
SMILES: NC(=O)[C@@H]1C[C@@H](C[C@@H](/C=N/c2ccon2)/N=C\c2cnoc2)N1

39
C14H16N6O3
C -1.042 2.479 -3.532
H 0.942 -0.222 1.470
H -5.469 -1.026 3.140
O 1.004 3.271 -3.196
H 0.050 -1.720 1.685
C 4.372 -1.379 -1.092
H 1.670 0.248 -1.096
C -2.805 -0.277 1.948
C -0.677 0.867 -0.400
H 2.498 -2.418 1.395
H 3.422 -0.324 0.480
N -1.671 0.234 1.679
O -5.153 0.330 4.646
H -0.198 1.737 0.057
H -0.073 4.086 -4.740
C 1.098 -1.615 -0.175
H 2.643 -3.198 -0.197
C 2.402 -2.275 0.322
C -3.224 1.117 4.097
H -2.334 1.720 4.157
O 5.446 -1.585 -0.555
N -0.920 0.802 -1.649
C 0.317 -0.955 0.952
N 1.919 -0.732 -1.042
C 3.138 -1.056 -0.278
H 3.225 -1.269 -2.763
N 4.152 -1.453 -2.421
H -2.024 2.300 -3.927
N -4.149 1.236 5.007
H -3.253 -1.055 1.322
C -0.988 -0.282 0.504
N 0.801 2.302 -2.223
H -1.598 -1.003 -0.052
C -4.780 -0.296 3.527
C -3.565 0.146 3.110
C -0.414 1.846 -2.426
C -0.105 3.359 -3.949
H 4.912 -1.681 -3.033
H 0.431 -2.259 -0.752
SMILES: NC(=O)[C@@H]1C[C@@H](C[C@H](/C=N/c2ccon2)/N=C/c2cnoc2)N1